# Bonds broken and formed (computed, gas phase, 298.15 K, bond dissociation enthalpies in kJ/mol, machine-learned potential, ±2 kJ/mol)

COCC=CS(C)=O + O → COCC(O)=CS(C)=O + [H][H]; broken C-H in COCC=CS(C)=O 460.0, O-H in O 496.4; formed C-O in COCC(O)=CS(C)=O 486.1, H-H in [H][H] 435.4; ΔH 956.4 - 921.5 = 34.9 kJ/mol

COP(=O)(C=CCC=O)OC + O → O=CCO + C=CP(=O)(OC)OC; broken C-C in COP(=O)(C=CCC=O)OC 394.6, O-H in O 496.4; formed C-O in O=CCO 369.5, C-H in C=CP(=O)(OC)OC 462.0; ΔH 891.0 - 831.5 = 59.5 kJ/mol

COP(=O)(C=CCCc1ccccc1)OC + Cl → ClCCc1ccccc1 + C=CP(=O)(OC)OC; broken C-C in COP(=O)(C=CCCc1ccccc1)OC 432.4, Cl-H in Cl 431.1; formed C-Cl in ClCCc1ccccc1 357.8, C-H in C=CP(=O)(OC)OC 462.0; ΔH 863.5 - 819.8 = 43.7 kJ/mol